Enthalpies of homolysis (calculated, isolated molecules, 298.15 K, some bonds left out, machine-learned potential, ±1.7 kJ/mol)

CBC(=O)O:

{"bond": "C-B", "radicals_formed": "methyl radical ([CH3]) + [BH]C(=O)O", "enthalpy_of_homolysis_kj_per_mol": 435}
{"bond": "B-H", "radicals_formed": "C[B]C(=O)O + hydrogen atom ([H])", "enthalpy_of_homolysis_kj_per_mol": 426}
{"bond": "C-B", "radicals_formed": "[BH]C + O=[C]O", "enthalpy_of_homolysis_kj_per_mol": 419}
{"bond": "C-H", "radicals_formed": "[CH2]BC(=O)O + hydrogen atom ([H])", "enthalpy_of_homolysis_kj_per_mol": 397}
{"bond": "C-O", "radicals_formed": "CB[C]=O + hydroxyl radical ([OH])", "enthalpy_of_homolysis_kj_per_mol": 341}

CBC(C)(C)C:

{"bond": "C-B", "radicals_formed": "methyl radical ([CH3]) + [BH]C(C)(C)C", "enthalpy_of_homolysis_kj_per_mol": 438}
{"bond": "C-H", "radicals_formed": "[CH2]BC(C)(C)C + hydrogen atom ([H])", "enthalpy_of_homolysis_kj_per_mol": 399}
{"bond": "C-B", "radicals_formed": "[BH]C + tert-butyl radical (C[C](C)C)", "enthalpy_of_homolysis_kj_per_mol": 398}
{"bond": "C-C", "radicals_formed": "CB[C](C)C + methyl radical ([CH3])", "enthalpy_of_homolysis_kj_per_mol": 307}

CBC(C)=O:

{"bond": "C-H", "radicals_formed": "[CH2]C(=O)BC + hydrogen atom ([H])", "enthalpy_of_homolysis_kj_per_mol": 400}
{"bond": "C-H", "radicals_formed": "[CH2]BC(C)=O + hydrogen atom ([H])", "enthalpy_of_homolysis_kj_per_mol": 395}
{"bond": "C-B", "radicals_formed": "[BH]C + acetyl radical (C[C]=O)", "enthalpy_of_homolysis_kj_per_mol": 371}
{"bond": "C-C", "radicals_formed": "CB[C]=O + methyl radical ([CH3])", "enthalpy_of_homolysis_kj_per_mol": 228}